Computed bond lengths and angles (gas phase, atoms numbered as in the SMILES, hydrogens last):

O=C(Br)/C=C/[C@@H](O)c1ccc([N+](=O)[O-])cc1:

bond: length (Å)
O1=C2: 1.186
C2-Br3: 1.969
C2-C4: 1.469
C4=C5: 1.333
C5-C6: 1.496
C6-O7: 1.414
C6-C8: 1.516
C8:C9: 1.391
C9:C10: 1.390
C10:C11: 1.384
C11-N12: 1.470
N12=O13: 1.222
N12-O14: 1.222
C11:C15: 1.388
C15:C16: 1.386
C16:C8: 1.396

angle: value (degrees)
O1-C2-Br3: 118.9
O1-C2-C4: 125.1
Br3-C2-C4: 116.1
C2-C4-C5: 125.0
C4-C5-C6: 123.4
C5-C6-O7: 108.6
C5-C6-C8: 109.9
O7-C6-C8: 111.9
C6-C8-C9: 120.7
C6-C8-C16: 119.5
C9-C8-C16: 119.8
C8-C9-C10: 120.5
C9-C10-C11: 118.3
C10-C11-N12: 118.7

O=C(Br)/C=C\[C@@H](O)c1ccc([N+](=O)[O-])cc1:

bond: length (Å)
O1=C2: 1.189
C2-Br3: 1.956
C2-C4: 1.470
C4=C5: 1.340
C5-C6: 1.500
C6-O7: 1.420
C6-C8: 1.517
C8:C9: 1.394
C9:C10: 1.389
C10:C11: 1.386
C11-N12: 1.469
N12=O13: 1.222
N12-O14: 1.222
C11:C15: 1.386
C15:C16: 1.387
C16:C8: 1.396

angle: value (degrees)
O1-C2-Br3: 119.9
O1-C2-C4: 128.4
Br3-C2-C4: 111.8
C2-C4-C5: 123.4
C4-C5-C6: 128.5
C5-C6-O7: 104.8
C5-C6-C8: 109.1
O7-C6-C8: 112.0
C6-C8-C9: 120.4
C6-C8-C16: 119.8
C9-C8-C16: 119.8
C8-C9-C10: 120.4
C9-C10-C11: 118.5
C10-C11-N12: 118.8

O=C(Br)/C=C/[C@@H](O)c1ccco1:

bond: length (Å)
O1=C2: 1.185
C2-Br3: 1.974
C2-C4: 1.468
C4=C5: 1.333
C5-C6: 1.493
C6-O7: 1.418
C6-C8: 1.491
C8:C9: 1.356
C9:C10: 1.433
C10:C11: 1.353
C11:O12: 1.362
O12:C8: 1.365

angle: value (degrees)
O1-C2-Br3: 118.7
O1-C2-C4: 125.4
Br3-C2-C4: 115.9
C2-C4-C5: 124.8
C4-C5-C6: 123.2
C5-C6-O7: 109.5
C5-C6-C8: 110.2
O7-C6-C8: 111.9
C6-C8-C9: 134.7
C6-C8-O12: 114.9
C9-C8-O12: 110.4
C8-C9-C10: 106.2
C9-C10-C11: 106.1
C10-C11-O12: 110.6

O=C(/C=C/[C@@H](O)B(O)O)B(O)O:

bond: length (Å)
O1=C2: 1.230
C2-C3: 1.478
C3=C4: 1.338
C4-C5: 1.492
C5-O6: 1.436
C5-B7: 1.595
B7-O8: 1.354
B7-O9: 1.356
C2-B10: 1.605
B10-O11: 1.350
B10-O12: 1.354

angle: value (degrees)
O1-C2-C3: 122.1
O1-C2-B10: 116.5
C3-C2-B10: 121.4
C2-C3-C4: 121.5
C3-C4-C5: 124.6
C4-C5-O6: 111.4
C4-C5-B7: 111.8
O6-C5-B7: 105.8
C5-B7-O8: 120.1
C5-B7-O9: 118.6
O8-B7-O9: 121.3
C2-B10-O11: 117.5
C2-B10-O12: 120.1
O11-B10-O12: 122.4